## Bond lengths and angles of O=C([SiH3])/C=C/[C@H](O)OC(F)(F)F (calculated, gas phase, atoms numbered as in the SMILES, hydrogens last)

| bond | length (Å) |
| --- | --- |
| O1=C2 | 1.222 |
| C2-Si3 | 1.924 |
| C2-C4 | 1.481 |
| C4=C5 | 1.334 |
| C5-C6 | 1.493 |
| C6-O7 | 1.378 |
| C6-O8 | 1.448 |
| O8-C9 | 1.339 |
| C9-F10 | 1.346 |
| C9-F11 | 1.315 |
| C9-F12 | 1.337 |

| angle | value (degrees) |
| --- | --- |
| O1-C2-Si3 | 118.2 |
| O1-C2-C4 | 119.6 |
| Si3-C2-C4 | 122.3 |
| C2-C4-C5 | 121.9 |
| C4-C5-C6 | 123.9 |
| C5-C6-O7 | 110.3 |
| C5-C6-O8 | 105.7 |
| O7-C6-O8 | 111.2 |
| C6-O8-C9 | 114.9 |
| O8-C9-F10 | 112.2 |
| O8-C9-F11 | 109.0 |
| O8-C9-F12 | 112.5 |
| F10-C9-F11 | 108.4 |
| F10-C9-F12 | 106.0 |